Isomers (computed, isolated molecules, 298.15 K)

C13H17N3O4 (±4 kJ/mol):

{"isomer": "O=C[C@@]1(C(=O)O)CCC[C@]2(Nc3cc[nH]n3)OCC[C@@H]21", "relative_enthalpy_kj_per_mol": 0.0}
{"isomer": "CO[C@@H]1O[C@@H](N)OC[C@@H]1/C=N/c1ccccc1C(N)=O", "relative_enthalpy_kj_per_mol": 9.2}
{"isomer": "CC(C)(C)O[C@@H](OC(=O)c1cc[nH]n1)c1c[nH]cc1O", "relative_enthalpy_kj_per_mol": 35.8}
{"isomer": "CCOCC(=O)c1cnc(C#N)nc1O[C@@H](CC)CO", "relative_enthalpy_kj_per_mol": 91.9}
{"isomer": "CNc1ccc([C@@](C)(COc2ccon2)CC(N)=O)o1", "relative_enthalpy_kj_per_mol": 156.5}
{"isomer": "COc1ccc(Cc2ccon2)c(C[C@@](N)(O)NO)c1", "relative_enthalpy_kj_per_mol": 260.2}

C17H29FN2O3S (±1.4 kJ/mol):

{"isomer": "CS(=O)(=O)[C@@H]1CC[C@@H]2C[C@]3(CN)C[C@H](/C=N/O)[C@H](F)C[C@H]3CC[C@H]21", "relative_enthalpy_kj_per_mol": 0.0}
{"isomer": "CS(=O)(=O)[C@@H]1CC[C@@H]2C[C@]3(CN)C[C@H](/C=N\\O)[C@H](F)C[C@H]3CC[C@@H]21", "relative_enthalpy_kj_per_mol": 13.6}
{"isomer": "CS(=O)(=O)[C@@H]1CC[C@@H]2C[C@]3(CN)C[C@@H](/C=N\\O)[C@H](F)C[C@@H]3CC[C@@H]21", "relative_enthalpy_kj_per_mol": 23.6}
{"isomer": "CS(=O)(=O)[C@@H]1CC[C@@H]2C[C@]3(CN)C[C@H](/C=N/O)[C@H](F)C[C@@H]3CC[C@@H]21", "relative_enthalpy_kj_per_mol": 25.8}

C17H23NO (±1.2 kJ/mol):

{"isomer": "O=C(c1ccccc1)[C@@H]1CCC[C@@H]2CNCCC[C@H]21", "relative_enthalpy_kj_per_mol": 0.0}
{"isomer": "O=C(c1ccccc1)[C@@H]1CCC[C@@H]2CNCCC[C@@H]21", "relative_enthalpy_kj_per_mol": 1.3}
{"isomer": "O=C(c1ccccc1)[C@@H]1CCC[C@H]2CNCCC[C@@H]21", "relative_enthalpy_kj_per_mol": 2.5}
{"isomer": "O=C(c1ccccc1)[C@@H]1CCC[C@H]2CNCCC[C@H]21", "relative_enthalpy_kj_per_mol": 5.2}